Distorted molecules, calculated positions (Å) and forces (eV/Å, ±0.009). Atoms in the order of the SMILES, hydrogens last

## CN(C)[C@H]1C[C@H]1CCl

Energy above the relaxed shape: 0.909 eV

{"atoms": ["C", "N", "C", "C", "C", "C", "C", "Cl", "H", "H", "H", "H", "H", "H", "H", "H", "H", "H", "H", "H"],
 "positions": [[-1.749, 0.343, 1.26], [-0.563, -0.241, 0.653], [-0.657, -1.694, 0.653], [-0.378, 0.255, -0.676], [0.201, 1.629, -0.82], [1.02, 0.421, -1.206], [2.206, 0.093, -0.362], [2.803, -1.571, -0.691], [-2.668, 0.073, 0.719], [-1.841, -0.009, 2.285], [-1.661, 1.428, 1.269], [-0.748, -2.051, 1.678], [0.241, -2.12, 0.211], [-1.793, -2.154, -0.085], [-1.132, -0.04, -1.407], [0.476, 2.12, 0.103], [-0.164, 2.276, -1.603], [1.152, 0.246, -2.265], [3.043, 0.751, -0.574], [1.953, 0.133, 0.693]],
 "forces": [[-0.017, 0.087, 0.055], [-0.39, -0.749, -0.171], [-2.37, -0.45, -1.557], [0.093, 0.059, -0.095], [0.005, 0.02, 0.013], [-0.005, 0.018, -0.023], [0.021, -0.012, -0.012], [-0.018, 0.011, 0.015], [0.059, -0.034, -0.025], [-0.005, -0.009, 0.014], [0.017, -0.009, 0.009], [-0.303, -0.068, -0.158], [-0.247, -0.08, -0.227], [3.179, 1.266, 2.071], [-0.015, -0.036, 0.06], [0.003, 0.008, -0.012], [0.001, -0.016, 0.024], [-0.005, -0.007, 0.007], [-0.013, -0.004, 0.006], [0.012, 0.005, 0.005]]}

Bond to hydrogen, length, relaxed length, force on H away from its neighbour:
C1–H9 1.100 1.100 -0.029
C1–H10 1.088 1.088 0.017
C1–H11 1.089 1.089 -0.008
C3–H12 1.089 1.089 -0.101
C3–H13 1.088 1.088 -0.080
C3–H14 1.431 1.101 -4.000
C4–H15 1.091 1.091 -0.020
C5–H16 1.081 1.081 -0.006
C5–H17 1.079 1.079 -0.027
C6–H18 1.081 1.081 -0.006
C7–H19 1.086 1.086 -0.014
C7–H20 1.086 1.086 0.002

## CC(C)(C)c1cc([C@H]2CO2)no1

Energy above the relaxed shape: 2.140 eV

{"atoms": ["C", "C", "C", "C", "C", "C", "C", "C", "C", "O", "N", "O", "H", "H", "H", "H", "H", "H", "H", "H", "H", "H", "H", "H", "H"],
 "positions": [[-1.868, 1.155, 1.631], [-1.446, -0.159, 0.928], [-2.322, -0.478, -0.205], [-1.368, -1.197, 2.003], [-0.079, 0.104, 0.357], [0.551, 0.04, -0.825], [1.876, 0.442, -0.545], [3.032, 0.661, -1.517], [3.232, -0.412, -2.675], [2.591, 0.952, -2.882], [2.111, 0.79, 0.739], [0.871, 0.481, 1.371], [-1.973, 1.973, 0.943], [-2.912, 1.033, 1.893], [-1.292, 1.49, 2.384], [-2.319, 0.26, -0.973], [-3.327, -0.623, 0.159], [-1.947, -1.389, -0.694], [-2.356, -1.346, 2.337], [-1.052, -2.2, 1.538], [-0.752, -0.95, 2.771], [0.113, -0.111, -1.694], [3.921, 1.081, -1.173], [4.101, -0.584, -2.97], [2.38, -1.168, -2.691]],
 "forces": [[-2.895, -0.994, -3.192], [2.151, 2.446, 0.602], [-0.519, -1.484, -0.541], [-0.738, -3.007, -3.39], [1.725, 0.182, 3.058], [1.538, 0.89, 3.547], [2.762, 1.659, 0.694], [-2.727, -3.264, -2.633], [-10.717, 3.375, 4.962], [1.902, -1.267, 0.988], [-1.846, -1.585, -1.772], [-0.778, 0.041, -1.858], [0.451, 0.42, -0.786], [-0.169, -0.233, 0.81], [1.968, 0.576, 2.722], [-0.077, 0.86, -0.366], [-0.429, -0.201, -0.158], [-0.403, -0.033, 0.191], [-1.22, -0.251, 0.758], [-0.222, 1.317, 0.782], [1.799, 0.739, 2.093], [-1.602, -0.832, -3.903], [1.042, 1.065, 0.52], [7.248, -1.2, -2.994], [1.756, 0.778, -0.136]]}

Bond to hydrogen, length, relaxed length, force on H away from its neighbour:
C1–H13 1.074 1.090 0.779
C1–H14 1.083 1.090 0.385
C1–H15 1.005 1.089 3.358
C3–H16 1.065 1.090 0.860
C3–H17 1.079 1.091 0.373
C3–H18 1.100 1.090 -0.195
C4–H19 1.054 1.090 1.420
C4–H20 1.150 1.089 -1.526
C4–H21 1.015 1.088 2.855
C6–H22 0.985 1.075 4.284
C8–H23 1.042 1.082 1.490
C9–H24 0.934 1.081 7.913
C9–H25 1.139 1.083 -1.828

## N[C@H](F)CO

Energy above the relaxed shape: 1.147 eV

{"atoms": ["N", "C", "F", "C", "O", "H", "H", "H", "H", "H", "H"],
 "positions": [[-0.875, 0.285, -1.16], [0.392, 0.115, -0.577], [0.863, -1.225, -0.701], [0.431, 0.195, 0.874], [-0.558, -0.447, 1.563], [-0.893, 0.013, -2.131], [-1.584, -0.215, -0.642], [1.134, 0.723, -1.091], [1.372, 0.281, 1.311], [0.031, 1.42, 1.072], [-0.245, -1.348, 1.445]],
 "forces": [[-0.002, 0.051, 0.261], [0.193, -1.132, -0.946], [0.29, -1.101, -1.083], [-3.122, 8.567, 1.119], [0.294, -2.066, -0.068], [0.057, 0.028, 0.026], [0.0, 0.003, -0.027], [-0.01, 0.075, 0.209], [1.76, -0.884, 0.589], [1.322, -2.808, -0.623], [-0.784, -0.734, 0.544]]}

Bond to hydrogen, length, relaxed length, force on H away from its neighbour:
N1–H6 1.009 1.009 -0.034
N1–H7 1.010 1.010 -0.015
C2–H8 1.088 1.088 -0.064
C4–H9 1.041 1.091 1.765
C4–H10 1.304 1.087 -3.139
O5–H11 0.961 0.961 0.366

## NC[C@H](O)[C@H](O)C[C@H]1CO1

Energy above the relaxed shape: 1.076 eV

{"atoms": ["N", "C", "C", "O", "C", "O", "C", "C", "C", "O", "H", "H", "H", "H", "H", "H", "H", "H", "H", "H", "H", "H", "H"],
 "positions": [[2.375, -0.367, -1.967], [2.425, -0.805, -0.568], [1.013, -1.147, -0.117], [0.442, -2.093, -1.0], [0.147, 0.013, 0.162], [0.794, 1.075, 0.709], [-1.232, -0.26, 0.578], [-2.204, 0.874, 0.451], [-2.993, 1.357, 1.579], [-1.839, 2.087, 1.144], [2.149, 0.617, -2.017], [3.276, -0.482, -2.408], [2.861, -0.069, 0.108], [3.017, -1.718, -0.522], [1.055, -1.603, 0.875], [0.77, -1.835, -1.872], [-0.052, 0.437, -1.072], [0.133, 1.692, 1.041], [-1.635, -1.142, 0.078], [-1.073, -0.5, 1.631], [-2.584, 1.066, -0.548], [-3.933, 1.864, 1.401], [-2.885, 0.869, 2.538]],
 "forces": [[0.027, 0.007, 0.039], [-0.081, 0.15, -0.047], [0.736, -1.339, 1.329], [-0.126, 0.388, 0.224], [-1.286, 2.768, -8.008], [0.787, 0.525, 1.898], [-0.532, -0.703, 1.772], [0.23, 0.166, -0.186], [0.041, -0.037, 0.033], [0.006, 0.009, 0.007], [-0.059, -0.017, -0.015], [0.024, -0.008, 0.007], [0.021, -0.001, 0.003], [-0.049, 0.017, 0.009], [0.522, -0.74, 0.063], [-0.036, 0.109, -0.003], [0.245, -1.119, 2.335], [-0.017, 0.026, 0.059], [0.241, 0.058, -0.032], [-0.754, -0.214, 0.503], [0.053, -0.033, 0.016], [0.008, -0.008, -0.011], [-0.003, -0.002, 0.005]]}

Bond to hydrogen, length, relaxed length, force on H away from its neighbour:
N1–H11 1.011 1.011 -0.003
N1–H12 1.010 1.010 0.019
C2–H13 1.090 1.090 0.010
C2–H14 1.089 1.089 -0.041
C3–H15 1.093 1.093 0.386
O4–H16 0.967 0.967 0.020
C5–H17 1.320 1.100 -2.579
O6–H18 0.963 0.963 0.049
C7–H19 1.091 1.091 -0.121
C7–H20 1.092 1.092 0.422
C8–H21 1.086 1.086 -0.039
C9–H22 1.083 1.083 -0.009
C9–H23 1.081 1.081 0.005

## COC(=O)C1=C[C@H]1N

Energy above the relaxed shape: 0.678 eV

{"atoms": ["C", "O", "C", "O", "C", "C", "C", "N", "H", "H", "H", "H", "H", "H", "H"],
 "positions": [[0.291, 2.861, -0.909], [0.543, 1.444, -0.911], [-0.294, 0.71, -0.168], [-1.266, 1.133, 0.488], [0.035, -0.714, -0.217], [1.009, -1.589, -0.357], [-0.355, -2.096, 0.182], [-0.363, -2.572, 1.499], [-0.826, 3.063, -1.307], [1.017, 3.317, -1.443], [0.326, 3.246, 0.21], [2.035, -1.794, -0.508], [-0.963, -2.698, -0.493], [-1.351, -2.475, 1.806], [0.141, -1.876, 2.075]],
 "forces": [[-4.843, -0.548, 3.606], [-0.128, 0.342, 0.11], [-2.199, 0.491, 1.223], [2.278, -0.498, -1.511], [0.694, -0.002, -0.054], [-2.14, 0.122, 0.307], [1.691, 0.143, -2.133], [-1.29, 0.807, 1.942], [2.712, -0.343, 0.806], [2.094, 1.17, -1.873], [-0.152, -0.727, -2.288], [0.637, -0.122, -0.15], [0.033, 0.211, 0.126], [0.892, -0.383, 0.127], [-0.28, -0.664, -0.239]]}

Bond to hydrogen, length, relaxed length, force on H away from its neighbour:
C1–H9 1.203 1.087 -2.843
C1–H10 1.010 1.083 3.024
C1–H11 1.184 1.087 -2.403
C6–H12 1.057 1.075 0.663
C7–H13 1.090 1.084 -0.213
N8–H14 1.039 1.011 -0.846
N8–H15 1.035 1.013 -0.716

## Cc1ccc([C@H](O)/C=C/S)cc1

Energy above the relaxed shape: 2.976 eV

{"atoms": ["C", "C", "C", "C", "C", "C", "O", "C", "C", "S", "C", "C", "H", "H", "H", "H", "H", "H", "H", "H", "H", "H", "H", "H"],
 "positions": [[1.704, 1.433, 3.38], [1.306, 0.906, 1.95], [2.079, 0.18, 1.217], [1.663, -0.269, -0.136], [0.44, -0.101, -0.49], [-0.142, -0.483, -1.848], [-0.631, 0.44, -2.69], [-1.2, -1.559, -1.656], [-2.432, -1.398, -2.162], [-3.857, -2.5, -1.746], [-0.453, 0.635, 0.32], [-0.105, 1.067, 1.622], [0.966, 1.422, 4.039], [2.672, 0.805, 3.71], [2.126, 2.509, 3.191], [3.097, 0.012, 1.43], [2.293, -0.775, -0.727], [0.758, -1.151, -2.393], [0.093, 1.224, -2.585], [-1.01, -2.504, -1.107], [-2.676, -0.42, -2.753], [-4.576, -2.214, -2.847], [-1.558, 0.767, 0.072], [-0.718, 1.582, 2.16]],
 "forces": [[6.653, 0.227, -4.729], [-4.442, 2.251, 5.169], [1.904, -2.28, -5.287], [2.45, 1.065, 5.286], [-5.613, 2.22, -2.375], [2.789, -5.885, 0.055], [2.646, 5.042, -0.005], [-1.013, -0.512, 0.077], [-1.326, 1.403, -0.562], [1.269, 0.964, -0.627], [-2.194, 0.575, 2.644], [5.334, -3.329, -6.09], [-3.046, -0.104, 2.79], [-2.327, 1.373, -0.34], [-0.934, -1.764, 0.721], [0.985, -0.181, 0.594], [2.466, -1.69, -1.932], [-1.674, 1.662, 1.074], [-2.817, -2.408, -0.791], [0.347, 0.928, -0.246], [0.302, -2.115, 1.189], [0.167, -0.063, 0.179], [1.703, -0.305, -0.19], [-3.628, 2.924, 3.396]]}

Bond to hydrogen, length, relaxed length, force on H away from its neighbour:
C1–H13 0.989 1.089 4.131
C1–H14 1.200 1.088 -2.689
C1–H15 1.171 1.091 -2.074
C3–H16 1.054 1.082 1.101
C4–H17 1.001 1.084 3.547
C6–H18 1.246 1.097 -2.569
O7–H19 1.072 0.960 -3.740
C8–H20 1.109 1.084 -0.853
C9–H21 1.168 1.079 -2.435
S10–H22 1.346 1.336 -0.249
C11–H23 1.140 1.082 -1.644
C12–H24 0.965 1.083 5.761

## O=C(O)[C@H]1CC[C@@H](Oc2ccccc2)C1

Energy above the relaxed shape: 9.428 eV

{"atoms": ["O", "C", "O", "C", "C", "C", "C", "O", "C", "C", "C", "C", "C", "C", "C", "H", "H", "H", "H", "H", "H", "H", "H", "H", "H", "H", "H", "H", "H"],
 "positions": [[0.655, -1.473, -2.582], [0.983, -1.429, -1.396], [0.517, -2.301, -0.618], [1.946, -0.58, -1.019], [2.185, 0.759, -1.886], [1.754, 1.824, -1.089], [1.005, 1.382, 0.042], [-0.214, 1.014, -0.528], [-1.36, 0.4, 0.376], [-2.347, -0.173, -0.043], [-3.246, -0.614, 0.46], [-3.311, -0.599, 2.068], [-2.198, -0.309, 2.6], [-1.18, 0.333, 1.87], [1.734, -0.079, 0.396], [-0.157, -2.94, -0.991], [2.947, -1.223, -0.973], [1.524, 0.621, -2.681], [3.226, 0.683, -2.043], [1.193, 2.73, -1.448], [2.619, 2.42, -0.492], [0.929, 1.912, 0.994], [-2.405, -0.176, -1.299], [-4.112, -1.05, -0.076], [-4.108, -1.108, 2.321], [-2.137, -0.325, 3.671], [-0.217, 0.649, 2.222], [2.608, 0.209, 0.872], [1.275, -0.687, 1.094]],
 "forces": [[-0.402, 0.162, -0.16], [-3.8, -2.398, -7.817], [-2.085, -3.588, 4.172], [6.815, 3.282, 3.8], [0.128, -4.705, -0.099], [2.137, 7.845, 3.813], [-1.042, -5.179, 3.3], [-5.317, -1.505, 1.529], [13.974, 6.571, 8.386], [8.956, 4.404, -21.289], [-20.477, -9.489, 14.702], [-1.226, -0.667, -9.551], [4.352, 2.689, 3.353], [0.525, 0.278, -4.633], [-0.424, 3.596, -1.642], [1.392, 1.613, -0.103], [-1.91, 1.159, -0.403], [-0.198, -0.184, -1.948], [0.869, 0.601, -1.087], [0.513, -1.186, -0.779], [-1.046, -1.329, -1.633], [-0.079, 0.758, -0.554], [0.468, -0.003, 2.816], [0.562, 0.287, 0.686], [-3.711, -2.043, 2.438], [0.506, -0.209, 0.507], [-0.078, 0.071, 0.691], [2.191, 0.47, 0.608], [-1.59, -1.302, 0.897]]}

Bond to hydrogen, length, relaxed length, force on H away from its neighbour:
O3–H16 1.001 0.965 -1.929
C4–H17 1.191 1.091 -2.247
C5–H18 1.043 1.086 1.635
C5–H19 1.056 1.088 0.975
C6–H20 1.124 1.087 -0.963
C6–H21 1.208 1.090 -2.211
C7–H22 1.092 1.090 -0.110
C10–H23 1.257 1.081 -2.835
C11–H24 1.108 1.081 -0.884
C12–H25 0.979 1.079 4.714
C13–H26 1.073 1.081 0.538
C14–H27 1.073 1.079 0.178
C15–H28 1.036 1.090 2.258
C15–H29 1.033 1.087 2.078

## C1=C[C@@H](C2CCC2)C=C[C@@H]1C1CCC1

Energy above the relaxed shape: 0.522 eV

{"atoms": ["C", "C", "C", "C", "C", "C", "C", "C", "C", "C", "C", "C", "C", "C", "H", "H", "H", "H", "H", "H", "H", "H", "H", "H", "H", "H", "H", "H", "H", "H", "H", "H", "H", "H"],
 "positions": [[0.029, -1.345, 0.452], [0.231, -1.147, -0.823], [0.156, 0.223, -1.48], [-0.894, 0.238, -2.543], [-0.967, 1.496, -3.464], [-1.265, 0.535, -4.647], [-0.71, -0.645, -3.821], [-0.084, 1.318, -0.516], [-0.232, 1.138, 0.803], [-0.178, -0.259, 1.482], [0.869, -0.263, 2.569], [0.965, -1.473, 3.533], [1.32, -0.573, 4.653], [0.704, 0.641, 3.827], [0.074, -2.365, 0.864], [0.36, -1.935, -1.489], [1.132, 0.414, -1.972], [-1.863, 0.076, -2.122], [0.06, 1.902, -3.666], [-1.653, 2.303, -3.281], [-2.397, 0.42, -4.794], [-0.857, 0.75, -5.647], [0.361, -0.785, -4.053], [-1.187, -1.589, -3.818], [-0.047, 2.327, -0.844], [-0.395, 1.964, 1.491], [-1.136, -0.404, 1.989], [1.867, -0.083, 2.134], [1.644, -2.307, 3.269], [-0.068, -1.91, 3.666], [0.847, -0.709, 5.655], [2.393, -0.391, 4.772], [1.199, 1.58, 3.852], [-0.337, 0.772, 4.051]],
 "forces": [[0.029, -0.754, 2.329], [-0.357, 2.257, -0.758], [0.844, -0.64, 0.224], [0.277, 0.505, -1.36], [1.489, -0.658, -1.089], [-2.216, -0.21, -0.538], [1.13, 1.406, 0.272], [0.267, -0.131, 1.561], [-0.031, -1.378, 0.493], [-0.297, 1.298, -1.021], [0.99, -0.097, 0.192], [-1.166, -1.857, -1.337], [-0.351, 2.286, 1.618], [0.255, -1.696, -0.053], [-0.072, 0.427, -0.274], [0.325, -1.406, -0.94], [-0.319, -0.075, 0.047], [-0.688, -0.261, 0.387], [-0.755, -0.151, 0.554], [-0.258, 0.202, 0.264], [1.469, 0.131, 0.258], [0.074, -0.081, 0.502], [-0.358, 0.025, 0.241], [-0.616, -0.874, -0.217], [-0.148, 0.664, -0.622], [0.073, 0.047, -0.258], [-0.17, -0.167, -0.028], [-0.305, -0.023, 0.035], [-0.312, 0.469, 0.141], [0.955, 0.389, -0.054], [0.53, -0.183, -0.768], [-0.162, -0.284, -0.001], [0.473, 0.754, -0.01], [-0.597, 0.065, 0.211]]}

Bond to hydrogen, length, relaxed length, force on H away from its neighbour:
C1–H15 1.101 1.085 -0.501
C2–H16 1.040 1.083 1.708
C3–H17 1.110 1.099 -0.314
C4–H18 1.069 1.093 0.816
C5–H19 1.123 1.091 -0.845
C5–H20 1.075 1.087 0.361
C6–H21 1.147 1.088 -1.496
C6–H22 1.101 1.088 -0.444
C7–H23 1.105 1.091 -0.401
C7–H24 1.058 1.089 1.057
C8–H25 1.062 1.084 0.818
C9–H26 1.087 1.083 -0.138
C10–H27 1.094 1.099 0.158
C11–H28 1.103 1.093 -0.293
C12–H29 1.107 1.087 -0.578
C12–H30 1.129 1.092 -1.030
C13–H31 1.116 1.087 -0.892
C13–H32 1.095 1.089 -0.206
C14–H33 1.062 1.088 0.887
C14–H34 1.073 1.091 0.631